**Conformers (computed, isolated molecules, atoms numbered as in the SMILES, hydrogens last, ±0.1 kcal/mol)**

**CCOc1ncc(OC)cc1CN1CCCCC1**

{"conformer": "1", "shape": "C1-C2-O3-C4 -179°; C2-O3-C4-N5 -3°; C6-C7-O8-C9 178°; C10-C11-C12-N13 21°; C11-C12-N13-C14 -163°; C12 on N13 equatorial", "energy_above_the_lowest_kcal_per_mol": 0.00}
{"conformer": "2", "shape": "C1-C2-O3-C4 180°; C2-O3-C4-N5 -1°; C6-C7-O8-C9 179°; C10-C11-C12-N13 -16°; C11-C12-N13-C14 -77°; C12 on N13 equatorial", "energy_above_the_lowest_kcal_per_mol": 0.03}
{"conformer": "3", "shape": "C1-C2-O3-C4 179°; C2-O3-C4-N5 2°; C6-C7-O8-C9 -1°; C10-C11-C12-N13 -102°; C11-C12-N13-C14 -165°; C12 on N13 equatorial", "energy_above_the_lowest_kcal_per_mol": 0.56}
{"conformer": "4", "shape": "C1-C2-O3-C4 178°; C2-O3-C4-N5 2°; C6-C7-O8-C9 1°; C10-C11-C12-N13 -88°; C11-C12-N13-C14 62°; C12 on N13 equatorial", "energy_above_the_lowest_kcal_per_mol": 0.60}
{"conformer": "5", "shape": "C1-C2-O3-C4 -180°; C2-O3-C4-N5 0°; C6-C7-O8-C9 -177°; C10-C11-C12-N13 -102°; C11-C12-N13-C14 -164°; C12 on N13 equatorial", "energy_above_the_lowest_kcal_per_mol": 1.42}

**c1nncc2cc(SC[C@H]3CNCSC3)ncc12**

{"conformer": "1", "shape": "C6-C7-S8-C9 172°; C7-S8-C9-C10 -75°; S8-C9-C10-C11 171°; C9 on C10 equatorial", "energy_above_the_lowest_kcal_per_mol": 0.00}
{"conformer": "2", "shape": "C6-C7-S8-C9 -174°; C7-S8-C9-C10 96°; S8-C9-C10-C11 173°; C9 on C10 equatorial", "energy_above_the_lowest_kcal_per_mol": 0.64}
{"conformer": "3", "shape": "C6-C7-S8-C9 175°; C7-S8-C9-C10 -97°; S8-C9-C10-C11 66°; C9 on C10 equatorial", "energy_above_the_lowest_kcal_per_mol": 0.80}
{"conformer": "4", "shape": "C6-C7-S8-C9 -179°; C7-S8-C9-C10 179°; S8-C9-C10-C11 67°; C9 on C10 equatorial", "energy_above_the_lowest_kcal_per_mol": 1.62}
{"conformer": "5", "shape": "C6-C7-S8-C9 179°; C7-S8-C9-C10 -77°; S8-C9-C10-C11 167°; C9 on C10 axial", "energy_above_the_lowest_kcal_per_mol": 2.10}

**O=S(=O)(Nc1ccccc1)[C@H]1CN[C@H]2C[C@H](C(F)F)CCS[C@@H]2C1**

{"conformer": "1", "shape": "O1-S2-N4-C5 169°; S2-N4-C5-C6 54°; O1-S2-C11-C12 -43°; C15-C16-C17-F18 -68°; S2 on C11 axial; C15 on C14 equatorial; S22 on C23 equatorial; hydrogen bond N13-H···O1 2.26 Å", "energy_above_the_lowest_kcal_per_mol": 0.00}
{"conformer": "2", "shape": "O1-S2-N4-C5 -168°; S2-N4-C5-C6 127°; O1-S2-C11-C12 -69°; C15-C16-C17-F18 -65°", "energy_above_the_lowest_kcal_per_mol": 0.80}
{"conformer": "3", "shape": "O1-S2-N4-C5 -161°; S2-N4-C5-C6 -105°; O1-S2-C11-C12 -40°; C15-C16-C17-F18 -69°; S2 on C11 axial; C15 on C14 equatorial; S22 on C23 equatorial; hydrogen bond N13-H···O1 2.25 Å", "energy_above_the_lowest_kcal_per_mol": 1.92}
{"conformer": "4", "shape": "O1-S2-N4-C5 -178°; S2-N4-C5-C6 124°; O1-S2-C11-C12 60°; C15-C16-C17-F18 -65°", "energy_above_the_lowest_kcal_per_mol": 2.15}
{"conformer": "5", "shape": "O1-S2-N4-C5 -71°; S2-N4-C5-C6 52°; O1-S2-C11-C12 -180°; C15-C16-C17-F18 54°; S2 on C11 axial; C15 on C14 equatorial; S22 on C23 equatorial; hydrogen bond N4-H···N13 2.06 Å", "energy_above_the_lowest_kcal_per_mol": 2.29}

**O=S(=O)(Nc1ccccc1)[C@H]1CN[C@H]2C[C@@H](C(F)F)CCS[C@H]2C1**

{"conformer": "1", "shape": "O1-S2-N4-C5 54°; S2-N4-C5-C6 -54°; O1-S2-C11-C12 -170°; C15-C16-C17-F18 57°; S2 on C11 equatorial; C15 on C14 axial; S22 on C23 equatorial", "energy_above_the_lowest_kcal_per_mol": 0.00}
{"conformer": "2", "shape": "O1-S2-N4-C5 53°; S2-N4-C5-C6 126°; O1-S2-C11-C12 -171°; C15-C16-C17-F18 -180°; S2 on C11 equatorial; C15 on C14 axial; S22 on C23 equatorial", "energy_above_the_lowest_kcal_per_mol": 0.67}
{"conformer": "3", "shape": "O1-S2-N4-C5 62°; S2-N4-C5-C6 -53°; O1-S2-C11-C12 59°; C15-C16-C17-F18 57°; S2 on C11 equatorial; C15 on C14 axial; S22 on C23 equatorial", "energy_above_the_lowest_kcal_per_mol": 1.04}
{"conformer": "4", "shape": "O1-S2-N4-C5 168°; S2-N4-C5-C6 49°; O1-S2-C11-C12 -52°; C15-C16-C17-F18 -179°; S2 on C11 equatorial; C15 on C14 axial; S22 on C23 equatorial", "energy_above_the_lowest_kcal_per_mol": 2.28}

**O=C[C@H]1CC(=O)N(C(=O)O)C1**

{"conformer": "1", "shape": "O1-C2-C3-C4 -118°; C5-N7-C8-O9 -175°; N7-C8-O10-H16 -2°; hydrogen bond O10-H···O6 1.71 Å", "energy_above_the_lowest_kcal_per_mol": 0.00}
{"conformer": "2", "shape": "O1-C2-C3-C4 0°; C5-N7-C8-O9 176°; N7-C8-O10-H16 2°; hydrogen bond O10-H···O6 1.71 Å", "energy_above_the_lowest_kcal_per_mol": 0.02}
{"conformer": "3", "shape": "O1-C2-C3-C4 8°; C5-N7-C8-O9 -171°; N7-C8-O10-H16 -180°", "energy_above_the_lowest_kcal_per_mol": 5.89}
{"conformer": "4", "shape": "O1-C2-C3-C4 -122°; C5-N7-C8-O9 -172°; N7-C8-O10-H16 180°", "energy_above_the_lowest_kcal_per_mol": 6.02}
{"conformer": "5", "shape": "O1-C2-C3-C4 -1°; C5-N7-C8-O9 173°; N7-C8-O10-H16 180°", "energy_above_the_lowest_kcal_per_mol": 6.38}

**C/C(S)=C/c1nn[nH]n1**

{"conformer": "1", "shape": "C1-C2-S3-H13 -180°; C2-C4-C5-N6 0°", "energy_above_the_lowest_kcal_per_mol": 0.00}
{"conformer": "2", "shape": "C1-C2-S3-H13 180°; C2-C4-C5-N6 -179°", "energy_above_the_lowest_kcal_per_mol": 0.69}
{"conformer": "3", "shape": "C1-C2-S3-H13 -1°; C2-C4-C5-N6 -179°", "energy_above_the_lowest_kcal_per_mol": 1.63}
{"conformer": "4", "shape": "C1-C2-S3-H13 0°; C2-C4-C5-N6 0°", "energy_above_the_lowest_kcal_per_mol": 1.88}